# Conformers of CS(=O)(=O)[C@H]1C[C@H](CNc2ccccn2)CN1 (calculated, isolated molecules, atoms numbered as in the SMILES, hydrogens last, ±0.1 kcal/mol)

conformer,shape,ΔE (kcal/mol)
1,C1-S2-C5-C6 73°; C6-C7-C8-N9 49°; C7-C8-N9-C10 -94°; C8-N9-C10-C11 -5°,0.00
2,C1-S2-C5-C6 -174°; C6-C7-C8-N9 60°; C7-C8-N9-C10 -179°; C8-N9-C10-C11 -167°,0.19
3,C1-S2-C5-C6 -175°; C6-C7-C8-N9 -61°; C7-C8-N9-C10 119°; C8-N9-C10-C11 -23°,0.37
4,C1-S2-C5-C6 174°; C6-C7-C8-N9 -61°; C7-C8-N9-C10 -102°; C8-N9-C10-C11 -166°,0.58
5,C1-S2-C5-C6 173°; C6-C7-C8-N9 62°; C7-C8-N9-C10 179°; C8-N9-C10-C11 -168°,1.27